## Computed bond dissociation enthalpy by substituent (gas phase, 298.15 K, ±2 kJ/mol)

substituent: molecule; product; bond dissociation enthalpy (kJ/mol)
- vinyl: C=CCC(C)OOC; C=C[CH]C(C)OOC + [H]; 363
- acetamido: COOC(C)CNC(C)=O; COOC(C)[CH]NC(C)=O + [H]; 392
- methoxycarbonyl: COOC(C)CC(=O)OC; COOC(C)[CH]C(=O)OC + [H]; 402
- carboxy: COOC(C)CC(=O)O; COOC(C)[CH]C(=O)O + [H]; 405
- ethyl: CCCC(C)OOC; CC[CH]C(C)OOC + [H]; 417
- hydroxymethyl: COOC(C)CCO; COOC(C)[CH]CO + [H]; 417
- methylsulfonyl: COOC(C)CS(C)(=O)=O; COOC(C)[CH]S(C)(=O)=O + [H]; 427
- H: COOC(C)C; [CH2]C(C)OOC + [H]; 431